Calculated conformers of CP(C)[C@@H]1CCC[C@@H]2CCCN[C@@H]21 (isolated molecules, atoms numbered as in the SMILES, hydrogens last, from a machine-learned potential, ±0.4 kJ/mol)

conformer: shape | ΔE (kJ/mol)
1: C1-P2-C4-C5 -69°; P2 on C4 equatorial; C9 on C8 equatorial; N12 on C13 axial; C7 on C8 axial; C4 on C13 equatorial | 0.00
2: C1-P2-C4-C5 28°; P2 on C4 equatorial; C9 on C8 equatorial; N12 on C13 axial; C7 on C8 axial; C4 on C13 equatorial | 5.51
3: C1-P2-C4-C5 158°; P2 on C4 equatorial; C9 on C8 equatorial; N12 on C13 axial; C7 on C8 axial; C4 on C13 equatorial | 14.34
4: C1-P2-C4-C5 -163° | 28.12
5: C1-P2-C4-C5 -65° | 31.25